Conformers (calculated, isolated molecules, atoms numbered as in the SMILES, hydrogens last, ±0.004 eV):

CC[C@H]1CCSC[C@]1(C(C)C)[C@@H](O)c1ccn[nH]1:

conformer: shape | energy above the lowest (eV)
- 1: C1-C2-C3-C4 56°; C7-C8-C9-C10 167°; C7-C8-C12-O13 50°; C8-C12-O13-H39 -96°; C8-C12-C14-C15 70°; C2 on C3 axial; C9 on C8 equatorial; C12 on C8 axial | 0.000
- 2: C1-C2-C3-C4 64°; C7-C8-C9-C10 77°; C7-C8-C12-O13 161°; C8-C12-O13-H39 170°; C8-C12-C14-C15 -90°; C2 on C3 equatorial; C9 on C8 axial; C12 on C8 equatorial | 0.201
- 3: C1-C2-C3-C4 166°; C7-C8-C9-C10 -160°; C7-C8-C12-O13 -66°; C8-C12-O13-H39 160°; C8-C12-C14-C15 -77°; C2 on C3 equatorial; C9 on C8 axial; C12 on C8 equatorial | 0.219
- 4: C1-C2-C3-C4 74°; C7-C8-C9-C10 -60°; C7-C8-C12-O13 176°; C8-C12-O13-H39 -178°; C8-C12-C14-C15 103° | 0.238
- 5: C1-C2-C3-C4 132°; C7-C8-C9-C10 175°; C7-C8-C12-O13 46°; C8-C12-O13-H39 -91°; C8-C12-C14-C15 -116°; C2 on C3 axial; C9 on C8 equatorial; C12 on C8 axial | 0.248

CC[C@H]1CCSC[C@@]1(C(C)C)[C@H](O)c1ccn[nH]1:

- 1: C1-C2-C3-C4 66°; C7-C8-C9-C10 54°; C7-C8-C12-O13 -20°; C8-C12-O13-H39 70°; C8-C12-C14-C15 -60°; C2 on C3 equatorial; C9 on C8 equatorial; C12 on C8 axial | 0.000
- 2: C1-C2-C3-C4 70°; C7-C8-C9-C10 36°; C7-C8-C12-O13 71°; C8-C12-O13-H39 -49°; C8-C12-C14-C15 -104°; C2 on C3 equatorial; C9 on C8 equatorial; C12 on C8 axial | 0.043
- 3: C1-C2-C3-C4 79°; C7-C8-C9-C10 53°; C7-C8-C12-O13 -48°; C8-C12-O13-H39 164°; C8-C12-C14-C15 -110°; C2 on C3 equatorial; C9 on C8 equatorial; C12 on C8 axial | 0.046
- 4: C1-C2-C3-C4 69°; C7-C8-C9-C10 170°; C7-C8-C12-O13 74°; C8-C12-O13-H39 -54°; C8-C12-C14-C15 88°; C2 on C3 equatorial; C9 on C8 equatorial; C12 on C8 axial | 0.127

CC[C@H]1CCSC[C@@]1(C(C)C)[C@@H](O)c1ccn[nH]1:

- 1: C1-C2-C3-C4 71°; C7-C8-C9-C10 49°; C7-C8-C12-O13 -34°; C8-C12-O13-H39 174°; C8-C12-C14-C15 112°; C2 on C3 equatorial; C9 on C8 equatorial; C12 on C8 axial | 0.000
- 2: C1-C2-C3-C4 80°; C7-C8-C9-C10 160°; C7-C8-C12-O13 176°; C8-C12-O13-H39 178°; C8-C12-C14-C15 -84°; C2 on C3 equatorial; C9 on C8 equatorial; C12 on C8 axial | 0.052
- 3: C1-C2-C3-C4 82°; C7-C8-C9-C10 166°; C7-C8-C12-O13 172°; C8-C12-O13-H39 -169°; C8-C12-C14-C15 96°; C2 on C3 equatorial; C9 on C8 equatorial; C12 on C8 axial | 0.069
- 4: C1-C2-C3-C4 60°; C7-C8-C9-C10 32°; C7-C8-C12-O13 174°; C8-C12-O13-H39 177°; C8-C12-C14-C15 -99°; C2 on C3 equatorial; C9 on C8 equatorial; C12 on C8 axial | 0.137

CC[C@H]1CCc2cc(/C=C/[C@]3(Br)CCC[C@H]3F)nnc21:

- 1: C1-C2-C3-C4 64°; C7-C8-C9-C10 10°; C9-C10-C11-Br12 116° | 0.000
- 2: C1-C2-C3-C4 63°; C7-C8-C9-C10 15°; C9-C10-C11-Br12 122° | 0.012
- 3: C1-C2-C3-C4 179°; C7-C8-C9-C10 11°; C9-C10-C11-Br12 116° | 0.022
- 4: C1-C2-C3-C4 -62°; C7-C8-C9-C10 -9°; C9-C10-C11-Br12 113° | 0.033
- 5: C1-C2-C3-C4 64°; C7-C8-C9-C10 -11°; C9-C10-C11-Br12 -115° | 0.035